Conformers, computed (gas phase, atoms numbered as in the SMILES, hydrogens last, ±0.4 kJ/mol)

**C#CN(C1CCC1)[C@@](CSC)(O[C@@H]1CCC[C@H]2C[C@H]21)S(N)(=O)=O**

conformer: shape, ΔE (kJ/mol)
1: C2-N3-C4-C5 49°; C2-N3-C8-C9 171°; N3-C8-C9-S10 -52°; C8-C9-S10-C11 -93°; N3-C8-O12-C13 -55°, 0.00
2: C2-N3-C4-C5 60°; C2-N3-C8-C9 88°; N3-C8-C9-S10 75°; C8-C9-S10-C11 -159°; N3-C8-O12-C13 49°, 2.92
3: C2-N3-C4-C5 55°; C2-N3-C8-C9 -49°; N3-C8-C9-S10 -68°; C8-C9-S10-C11 83°; N3-C8-O12-C13 -174°, 3.15
4: C2-N3-C4-C5 47°; C2-N3-C8-C9 32°; N3-C8-C9-S10 176°; C8-C9-S10-C11 103°; N3-C8-O12-C13 168°, 9.67
5: C2-N3-C4-C5 61°; C2-N3-C8-C9 -169°; N3-C8-C9-S10 55°; C8-C9-S10-C11 169°; N3-C8-O12-C13 173°, 17.14

**C#CN([C@@H]1CCCN[C@@H]1C(C)(C)C)S(=O)(=O)[C@@H]1CCCCCCO1**

1: C2-N3-C4-C5 75°; N8-C9-C10-C11 65°; C2-N3-S14-O15 -43°; N3-S14-C17-C18 -165°; N3 on C4 axial; C10 on C9 equatorial, 0.00
2: C2-N3-C4-C5 69°; N8-C9-C10-C11 -56°; C2-N3-S14-O15 24°; N3-S14-C17-C18 179°; N3 on C4 axial; C10 on C9 equatorial, 6.63
3: C2-N3-C4-C5 71°; N8-C9-C10-C11 -58°; C2-N3-S14-O15 34°; N3-S14-C17-C18 67°; N3 on C4 axial; C10 on C9 equatorial, 14.03
4: C2-N3-C4-C5 75°; N8-C9-C10-C11 65°; C2-N3-S14-O15 53°; N3-S14-C17-C18 -66°; N3 on C4 axial; C10 on C9 equatorial, 14.84
5: C2-N3-C4-C5 76°; N8-C9-C10-C11 -177°; C2-N3-S14-O15 -168°; N3-S14-C17-C18 33°; N3 on C4 axial; C10 on C9 equatorial, 26.09

**C#CN(C=O)Cc1snnc1S(=O)(=O)CF**

1: C2-N3-C4-O5 -170°; C2-N3-C6-C7 87°; N3-C6-C7-S8 78°; N10-C11-S12-O13 -62°; C11-S12-C15-F16 63°, 0.00
2: C2-N3-C4-O5 169°; C2-N3-C6-C7 -85°; N3-C6-C7-S8 -78°; N10-C11-S12-O13 -163°; C11-S12-C15-F16 -63°, 0.04
3: C2-N3-C4-O5 -173°; C2-N3-C6-C7 93°; N3-C6-C7-S8 67°; N10-C11-S12-O13 -173°; C11-S12-C15-F16 -63°, 1.13
4: C2-N3-C4-O5 178°; C2-N3-C6-C7 -82°; N3-C6-C7-S8 -8°; N10-C11-S12-O13 -173°; C11-S12-C15-F16 -61°, 4.90

**C#CN(CCN(C)c1cnn(C)n1)C(=O)OC**

1: C2-N3-C4-C5 75°; N3-C4-C5-N6 67°; C4-C5-N6-C7 65°; C5-N6-C8-C9 150°; C2-N3-C14-O15 179°, 0.00
2: C2-N3-C4-C5 -75°; N3-C4-C5-N6 -70°; C4-C5-N6-C7 -66°; C5-N6-C8-C9 21°; C2-N3-C14-O15 178°, 4.60
3: C2-N3-C4-C5 67°; N3-C4-C5-N6 63°; C4-C5-N6-C7 -82°; C5-N6-C8-C9 -166°; C2-N3-C14-O15 -178°, 6.30
4: C2-N3-C4-C5 98°; N3-C4-C5-N6 -58°; C4-C5-N6-C7 134°; C5-N6-C8-C9 -166°; C2-N3-C14-O15 -177°, 8.60
5: C2-N3-C4-C5 -92°; N3-C4-C5-N6 -176°; C4-C5-N6-C7 -73°; C5-N6-C8-C9 19°; C2-N3-C14-O15 174°, 9.13

**C#CN(CCc1cccc2c1C[C@@H]2S)c1ncncn1**

1: C2-N3-C4-C5 76°; N3-C4-C5-C6 61°; C4-C5-C6-C7 86°; C12-C13-S14-H32 -57°; C2-N3-C15-N16 180°, 0.00
2: C2-N3-C4-C5 65°; N3-C4-C5-C6 55°; C4-C5-C6-C7 -108°; C12-C13-S14-H32 -64°; C2-N3-C15-N16 -179°, 2.67
3: C2-N3-C4-C5 75°; N3-C4-C5-C6 61°; C4-C5-C6-C7 86°; C12-C13-S14-H32 -172°; C2-N3-C15-N16 -180°, 3.90
4: C2-N3-C4-C5 96°; N3-C4-C5-C6 -63°; C4-C5-C6-C7 -92°; C12-C13-S14-H32 -179°; C2-N3-C15-N16 -179°, 9.34
5: C2-N3-C4-C5 89°; N3-C4-C5-C6 177°; C4-C5-C6-C7 101°; C12-C13-S14-H32 -58°; C2-N3-C15-N16 -175°, 9.71

**C#CN(Cc1nnoc1C#CB(O)O)[C@@]1(C(F)(F)F)CCNCN1**

1: C2-N3-C4-C5 95°; N3-C4-C5-N6 162°; C11-B12-O13-H28 0°; C11-B12-O14-H29 -3°; C2-N3-C15-C16 -138°; N3 on C15 equatorial; C16 on C15 axial, 0.00
2: C2-N3-C4-C5 -75°; N3-C4-C5-N6 -61°; C11-B12-O13-H28 -180°; C11-B12-O14-H29 -180°; C2-N3-C15-C16 -92°; N3 on C15 equatorial; C16 on C15 axial, 5.20
3: C2-N3-C4-C5 73°; N3-C4-C5-N6 86°; C11-B12-O13-H28 0°; C11-B12-O14-H29 0°; C2-N3-C15-C16 83°, 9.13
4: C2-N3-C4-C5 -76°; N3-C4-C5-N6 152°; C11-B12-O13-H28 -1°; C11-B12-O14-H29 179°; C2-N3-C15-C16 30°; N3 on C15 equatorial; C16 on C15 axial, 13.49
5: C2-N3-C4-C5 50°; N3-C4-C5-N6 91°; C11-B12-O13-H28 -180°; C11-B12-O14-H29 -180°; C2-N3-C15-C16 -95°; N3 on C15 equatorial; C16 on C15 axial, 25.34